## Isomers (computed, gas phase, 298.15 K)

### C11H9NO2 (±3 kJ/mol)

isomer	enthalpy above the lowest of these (kJ/mol)
COC(=O)c1cc2ccccc2cn1	0
CC(=O)c1cc(-c2ccccc2)no1	154
C#CC(=O)CCC(=O)c1ccncc1	240
C#C/C=C(\C)c1ccc([N+](=O)[O-])cc1	473

### C6H9NO3 (±0.8 kJ/mol)

isomer	enthalpy above the lowest of these (kJ/mol)
CC(=O)C/C(O)=C/C(N)=O	0
CC(=O)C/C(O)=C\C(N)=O	25